Calculated enthalpies of isomers (gas phase, 298.15 K)

C15H26F2S (±0.012 eV)

isomer,ΔH relative to the lowest isomer listed (eV)
C=C[C@@]1(C(C)(C)CC(C)C)CCC[C@]1(S)C(F)F,0.004
C=C[C@@]1(C(C)(C)CC(C)C)CCC[C@@]1(S)C(F)F,0.000

C8H16S (±0.018 eV)

isomer,ΔH relative to the lowest isomer listed (eV)
CSCC(C)(C)C1CC1,1.231
CC[C@@H]1CCC[C@H]1SC,0.324
CS[C@@H]1CCCC[C@H]1C,0.107
CC[C@@H]1CCC[C@H](S)C1,0.000
CS[C@@H]1CCC[C@H](C)C1,0.067
CC[C@@H]1CCCC[C@H]1S,0.041
CC(C)[C@@H]1CCC[C@H]1S,0.203
CSC(C)(C)CC1CC1,1.178

C14H14ClNO2 (±0.012 eV)

isomer,ΔH relative to the lowest isomer listed (eV)
O[C@H](Cc1ccc(Cl)cc1)[C@@H](O)c1ccncc1,0.000
O[C@@H](Cc1ccc(Cl)cc1)[C@@H](O)c1ccncc1,0.015

C10H14N2O (±0.01 eV)

isomer,ΔH relative to the lowest isomer listed (eV)
C=C[C@@H](CC#N)C[C@H](C=C)C(N)=O,0.000
C=C[C@@H](CC#N)C[C@@H](C=C)C(N)=O,0.068

C10H20ClN3O2S (±0.012 eV)

isomer,ΔH relative to the lowest isomer listed (eV)
CN(C)[C@@H]1CN[C@@H]2C[C@H](S(N)(=O)=O)C[C@@H](Cl)[C@H]12,0.068
CN(C)[C@@H]1CN[C@@H]2C[C@@H](S(N)(=O)=O)C[C@H](Cl)[C@H]12,0.124
CN(C)[C@@H]1CN[C@@H]2C[C@@H](S(N)(=O)=O)C[C@@H](Cl)[C@H]12,0.119
CN(C)[C@@H]1CN[C@@H]2C[C@H](S(N)(=O)=O)C[C@@H](Cl)[C@@H]12,0.000

C17H24N2S (±0.04 eV)

isomer,ΔH relative to the lowest isomer listed (eV)
C=Cc1ccsc1N[C@@H]1CC[C@@H]2C[C@@H]3NC[C@@H]3C[C@H]2C1,1.229
C(=N/c1ccccc1)/[C@@H]1CC[C@@H]2CNCC[C@@H]2CSC1,0.576
CN(c1cccc2c1CCCC2)[C@@H]1CS[C@@H]2NCC[C@H]12,0.000